## Reaction thermochemistry, computed (isolated molecules, 298.15 K, ±0.8 kcal/mol)

| reaction | reaction enthalpy (kcal/mol) | ΔG (kcal/mol) |
| --- | --- | --- |
| OB(O)COC1CC2SCCCC2N1 + ClCl -> OB(O)COC1CC2(Cl)SCCCC2N1 + Cl | -27.3 | -26.7 |
| OB(O)COC1CC2SCCCC2N1 + ClCl -> OB(O)COC1NC2CCCSC2C1Cl + Cl | -21.7 | -21.7 |
| OB(O)COC1CC2SCCCC2N1 + OO -> O=S1CCCC2NC(OCB(O)O)CC21 + O | -50.1 | -48.7 |
| CC(=O)OOC(=O)COc1ccccc1 + ClCl -> CC(=O)OOC(=O)COc1cccc(Cl)c1 + Cl | -29.9 | -29.0 |
| CC(=O)OOC(=O)COc1ccccc1 + C -> CC(=O)OOC=O + CCOc1ccccc1 | 4.9 | 1.9 |
| CC(=O)OOC(=O)COc1ccccc1 + C -> CC(=O)OOC(C)=O + COc1ccccc1 | -0.1 | -3.3 |
| CC(=O)OOC(=O)COc1ccccc1 + ClCl -> CC(=O)OOC(=O)COc1ccc(Cl)cc1 + Cl | -29.6 | -28.9 |